Reaction energies, computed (isolated molecules, 298.15 K, from a machine-learned potential, ±3 kJ/mol)

| reaction | ΔH (kJ/mol) | ΔG (kJ/mol) |
| --- | --- | --- |
| [N-]=[N+]=CC(=O)Cc1ccc(F)cc1 + nitric acid (O[N+](=O)[O-]) -> [N-]=[N+]=CC(=O)Cc1ccc(F)cc1[N+](=O)[O-] + water (O) | -109.3 | -99.8 |
| [N-]=[N+]=CC(=O)Cc1ccc(F)cc1 + hydrogen ([H][H]) -> [N-]=[N+]=CC(O)Cc1ccc(F)cc1 | -27.5 | 8.3 |
| [N-]=[N+]=CC(=O)Cc1ccc(F)cc1 + chlorine (ClCl) -> [N-]=[N+]=CC(=O)Cc1ccc(F)c(Cl)c1 + hydrogen chloride (Cl) | -108.1 | -103.6 |
| [N-]=[N+]=CC(=O)Cc1ccc(F)cc1 + methanol (CO) -> COC(O)(C=[N+]=[N-])Cc1ccc(F)cc1 | -7.1 | 47.2 |
| Nc1ccc(CC(O)=CCc2ccccc2)cc1 + methane (C) -> CC(O)=CCc1ccccc1 + Cc1ccc(N)cc1 | 13.7 | -1.6 |
| Nc1ccc(CC(O)=CCc2ccccc2)cc1 + bromine (BrBr) -> Nc1ccc(CC(O)(Br)C(Br)Cc2ccccc2)cc1 | -120.2 | -66.6 |
| Nc1ccc(CC(O)=CCc2ccccc2)cc1 + hydrogen chloride (Cl) -> Nc1ccc(CC(O)(Cl)CCc2ccccc2)cc1 | -69.7 | -21.9 |
| Nc1ccc(CC(O)=CCc2ccccc2)cc1 + hydrogen chloride (Cl) -> Nc1ccc(CC(O)C(Cl)Cc2ccccc2)cc1 | -57.1 | -9.3 |
| OC1CCCNCCC1 -> C1=CCCNCCC1 + water (O) | 44.0 | -6.9 |
| OC1CCCNCCC1 -> O=C1CCCNCCC1 + hydrogen ([H][H]) | 64.8 | 22.9 |
| OC1CCCNCCC1 + chlorine (ClCl) -> OC1CCCNC(Cl)CC1 + hydrogen chloride (Cl) | -136.1 | -138.4 |
| OC1CCCNCCC1 + chlorine (ClCl) -> OC1(Cl)CCCNCCC1 + hydrogen chloride (Cl) | -134.2 | -135.0 |